**Geometry and vibrations (computed, isolated molecules, Å, at the energy minimum)**

N#Cc1ccc([C@H]2C=C2[C@@H]2CO2)cc1, C12H9NO:

Frequencies (harmonic, cm-1): 22, 39, 70, 88, 128, 172, 196, 218, 330, 345, 407, 459, 483, 502, 546, 560, 565, 652, 685, 729, 739, 757, 834, 844, 851, 859, 878, 955, 972, 974, 988, 1037, 1057, 1071, 1104, 1131, 1160, 1168, 1194, 1198, 1224, 1256, 1280, 1302, 1331, 1382, 1401, 1448, 1521, 1547, 1611, 1659, 1836, 2278, 3084, 3116, 3160, 3178, 3192, 3207, 3209, 3216, 3291
Zero-point energy: 109.6 kcal/mol
Entropy at 298.15 K (vibrations below 60 cm^-1 counted as 60): 461.4 J/(mol K)
Rotational constants (GHz): 1.671, 0.346, 0.318

23
C12H9NO
H -0.032 -2.353 1.513
H -2.427 1.816 1.555
C 0.290 1.792 1.322
C 0.421 -2.378 -1.841
C 0.380 -0.614 0.326
C 0.614 -0.143 -0.967
H 0.811 -0.644 -3.045
H -0.070 -0.142 2.393
H -2.650 3.621 1.253
H 0.766 0.915 -1.131
H 0.008 -3.916 -0.403
C 1.448 1.343 1.684
C 0.636 -1.013 -2.045
H 2.480 1.497 1.936
C 0.447 -3.284 -2.952
O -1.469 2.582 -0.173
C -2.049 2.731 1.118
C 0.178 -2.860 -0.555
N 0.470 -4.019 -3.847
C 0.157 -1.978 0.515
C 0.367 0.302 1.501
C -0.602 2.875 0.931
H -0.174 3.869 0.911

N#Cc1ccc([C@H]2C=C2N)cc1, C10H8N2:

Frequencies (harmonic, cm-1): 34, 62, 118, 136, 202, 253, 305, 350, 390, 410, 438, 506, 520, 542, 555, 582, 639, 652, 717, 726, 762, 835, 856, 867, 966, 977, 993, 1036, 1050, 1074, 1120, 1130, 1192, 1220, 1237, 1297, 1310, 1327, 1385, 1447, 1544, 1611, 1647, 1658, 1877, 2279, 3058, 3179, 3184, 3206, 3207, 3306, 3579, 3690
Zero-point energy: 96.1 kcal/mol
Entropy at 298.15 K (vibrations below 60 cm^-1 counted as 60): 425.1 J/(mol K)
Rotational constants (GHz): 2.947, 0.445, 0.426

20
C10H8N2
C -0.081 -2.136 1.132
H -1.238 3.904 -0.925
C 0.081 2.657 -0.046
C 0.726 1.533 0.687
N -1.095 3.336 -0.108
C -0.291 -2.543 -0.186
H -0.178 -2.853 1.934
C 0.169 -0.305 -0.948
H 0.981 1.680 1.737
C -0.636 -3.905 -0.472
C 0.250 -0.815 1.397
H -1.907 2.818 0.177
H 0.277 0.408 -1.754
N -0.916 -5.005 -0.703
C 0.378 0.117 0.367
H 0.415 -0.501 2.420
H -0.322 -1.944 -2.247
C -0.163 -1.621 -1.228
H 2.223 2.713 -0.880
C 1.325 2.462 -0.352

N#Cc1ccc([C@H]2C=C2c2ccco2)cc1, C14H9NO:

Frequencies (harmonic, cm-1): 25, 32, 52, 86, 129, 145, 182, 208, 267, 339, 408, 410, 432, 500, 510, 545, 559, 600, 607, 649, 654, 712, 731, 748, 761, 833, 838, 850, 856, 878, 890, 899, 955, 976, 992, 1000, 1033, 1037, 1059, 1106, 1121, 1141, 1190, 1195, 1222, 1245, 1251, 1269, 1299, 1330, 1384, 1420, 1448, 1511, 1546, 1596, 1612, 1659, 1834, 2278, 3086, 3180, 3187, 3207, 3208, 3262, 3272, 3292, 3294
Zero-point energy: 117.3 kcal/mol
Entropy at 298.15 K (vibrations below 60 cm^-1 counted as 60): 480.4 J/(mol K)
Rotational constants (GHz): 1.266, 0.243, 0.225

25
C14H9NO
H 1.940 3.733 -1.080
C 0.915 0.497 -0.845
C 0.144 -0.516 -1.618
C 1.093 1.778 -1.368
C -3.617 -1.664 1.166
H -0.250 -0.139 -2.559
H -4.493 -1.315 1.682
C 2.180 1.151 1.110
O -2.016 -3.030 0.410
H 2.605 0.917 2.076
N 3.670 4.225 1.903
C -3.140 -2.935 1.161
C 2.352 2.430 0.575
H -3.472 -3.846 1.623
C -1.769 -1.780 -0.081
C 0.454 -1.985 -1.504
C 3.083 3.422 1.308
H 1.335 -0.791 0.820
H 1.160 -2.756 -1.744
C -0.629 -1.591 -0.905
C -2.722 -0.907 0.355
C 1.805 2.743 -0.670
C 1.468 0.197 0.402
H -2.764 0.142 0.119
H 0.669 2.021 -2.333

N#Cc1ccc([C@H]2C=C2c2cccs2)cc1, C14H9NS:

Frequencies (harmonic, cm-1): 24, 30, 37, 85, 128, 136, 172, 205, 248, 335, 383, 408, 409, 467, 495, 507, 545, 558, 577, 595, 653, 674, 695, 720, 731, 746, 761, 833, 840, 852, 854, 868, 881, 922, 975, 990, 991, 1036, 1053, 1061, 1097, 1115, 1135, 1194, 1207, 1223, 1251, 1256, 1299, 1329, 1378, 1386, 1447, 1459, 1545, 1551, 1611, 1658, 1820, 2278, 3084, 3180, 3186, 3207, 3208, 3217, 3231, 3254, 3288
Zero-point energy: 115.2 kcal/mol
Entropy at 298.15 K (vibrations below 60 cm^-1 counted as 60): 489.5 J/(mol K)
Rotational constants (GHz): 1.141, 0.214, 0.199

25
C14H9NS
C -1.492 2.117 0.739
N -4.551 3.718 0.110
C -1.959 2.135 -1.633
C 1.645 -1.838 0.561
H 3.340 1.207 0.069
C 1.687 -3.874 1.952
C 1.334 0.366 -1.084
H -0.139 -4.620 1.075
H 1.480 0.134 -2.137
H -0.184 -2.435 -0.411
H -1.781 2.375 1.748
C 0.580 -2.672 0.314
C 2.549 0.537 -0.210
C 0.606 -3.840 1.114
C -3.554 3.161 -0.083
C -0.307 1.442 0.496
C -0.771 1.457 -1.862
C 1.904 -0.581 -0.061
H 1.952 -4.640 2.659
H -2.606 2.407 -2.454
C -2.323 2.467 -0.328
H -0.489 1.198 -2.874
S 2.676 -2.491 1.778
C 0.070 1.103 -0.806
H 0.333 1.167 1.324

NC(=O)C1=C[C@H]1C1CC1, C7H9NO:

Frequencies (harmonic, cm-1): 33, 63, 66, 88, 183, 227, 261, 372, 470, 522, 556, 629, 685, 702, 776, 797, 816, 844, 904, 949, 1002, 1023, 1051, 1055, 1082, 1092, 1119, 1137, 1207, 1214, 1260, 1360, 1391, 1408, 1472, 1517, 1620, 1741, 1791, 3091, 3142, 3144, 3152, 3229, 3243, 3276, 3613, 3756
Zero-point energy: 91.7 kcal/mol
Entropy at 298.15 K (vibrations below 60 cm^-1 counted as 60): 409.0 J/(mol K)
Rotational constants (GHz): 2.943, 1.206, 0.972

18
C7H9NO
H 0.979 -1.776 -1.871
C 0.498 -1.317 -1.016
H 2.036 -2.166 0.345
H -1.047 -1.902 0.453
H 1.075 -0.793 1.059
C -0.966 1.370 1.036
N -0.836 2.666 1.421
C 0.600 1.306 -1.137
C -0.148 0.003 -1.299
O -1.564 0.534 1.685
C 1.131 -1.578 0.319
H -1.275 2.959 2.274
C -0.301 1.045 -0.236
H 1.397 1.929 -1.499
H -0.371 3.334 0.839
H -0.133 -3.317 -0.263
C -0.157 -2.261 -0.044
H -0.917 -0.037 -2.066

NC(=O)[C@H]1C=C1B(O)O, C4H6BNO3:

Frequencies (harmonic, cm-1): 52, 89, 154, 183, 232, 235, 269, 340, 425, 522, 571, 589, 630, 662, 688, 734, 770, 830, 890, 914, 1000, 1022, 1034, 1100, 1138, 1161, 1299, 1364, 1424, 1458, 1626, 1726, 1810, 3102, 3292, 3598, 3612, 3751, 3853
Zero-point energy: 68.8 kcal/mol
Entropy at 298.15 K (vibrations below 60 cm^-1 counted as 60): 393.6 J/(mol K)
Rotational constants (GHz): 3.317, 1.059, 0.881

15
C4H6BNO3
O 1.294 -0.755 -1.849
O 3.213 -0.650 -0.472
C 0.927 -0.405 0.589
N -2.416 1.282 0.097
H -0.171 1.402 1.422
C -1.403 0.407 -0.095
H -3.184 1.280 -0.549
B 1.866 -0.617 -0.632
H 0.325 -0.716 -1.777
O -1.382 -0.353 -1.058
C 0.163 -0.809 1.553
H -0.120 -1.575 2.249
H -2.467 1.843 0.924
C -0.300 0.453 0.911
H 3.656 -0.789 -1.312